**Calculated geometry of COC(=S)CC(F)(F)F, C4H5F3OS (gas phase, Å, at the energy minimum)**

14
C4H5F3OS
C -0.692 -0.198 0.058
H -0.049 1.482 2.727
C 1.212 -0.450 -1.564
H -0.400 -1.788 -1.332
F 0.626 0.319 -2.482
F 1.961 -1.349 -2.211
H -1.655 0.790 2.336
O -0.056 0.274 1.124
S -2.203 0.180 -0.405
C 0.202 -1.156 -0.687
C -0.745 1.230 1.936
H -1.001 2.104 1.343
H 0.761 -1.767 0.019
F 2.040 0.328 -0.862

Rotational constants (GHz): 2.310, 0.901, 0.755